Computed conformers of O=C/C(CF)=N\O (isolated molecules, atoms numbered as in the SMILES, hydrogens last, machine-learned potential, ±0.1 kcal/mol)

| conformer | shape | energy above the lowest (kcal/mol) |
| --- | --- | --- |
| 1 | O1-C2-C3-C4 13°; C2-C3-C4-F5 71°; C3-N6-O7-H11 -179° | 0.00 |
| 2 | O1-C2-C3-C4 -179°; C2-C3-C4-F5 60°; C3-N6-O7-H11 -1°; hydrogen bond O7-H···O1 1.72 Å | 0.10 |
| 3 | O1-C2-C3-C4 1°; C2-C3-C4-F5 177°; C3-N6-O7-H11 180° | 1.35 |

11
O=C/C(CF)=N\O conformer 1, 0.00 kcal/mol
O -0.951 -1.051 1.781
C -0.610 -1.116 0.622
C 0.007 0.061 -0.056
C 0.457 1.215 0.778
F 1.584 0.843 1.493
N 0.183 0.171 -1.322
O -0.275 -0.935 -2.024
H -0.737 -2.026 0.027
H 0.714 2.054 0.136
H -0.313 1.492 1.495
H -0.060 -0.708 -2.931

11
O=C/C(CF)=N\O conformer 2, 0.10 kcal/mol
O 1.518 -1.534 0.573
C 0.385 -1.078 0.555
C 0.024 0.163 -0.146
C -1.392 0.629 -0.085
F -1.739 0.855 1.242
N 0.844 0.912 -0.813
O 2.132 0.524 -0.899
H -0.431 -1.594 1.079
H -1.497 1.555 -0.643
H -2.082 -0.122 -0.471
H 2.238 -0.311 -0.392

11
O=C/C(CF)=N\O conformer 3, 1.35 kcal/mol
O -0.486 2.214 0.026
C -0.906 1.083 -0.096
C 0.022 -0.075 0.000
C 1.462 0.258 0.267
F 2.219 -0.878 0.398
N -0.313 -1.303 -0.130
O -1.675 -1.457 -0.372
H -1.964 0.871 -0.277
H 1.538 0.844 1.182
H 1.860 0.855 -0.553
H -1.759 -2.410 -0.447